# Computed bonds broken and formed (gas phase, 298.15 K, bond dissociation enthalpies in kcal/mol, ±0.6 kcal/mol)

CC(C)(C)C1C(=O)NC1c1ccc(F)cc1 + water (O) -> CC(C)(O)C1C(=O)NC1c1ccc(F)cc1 + methane (C)
Broken: C-C in CC(C)(C)C1C(=O)NC1c1ccc(F)cc1 87.2, O-H in water (O) 118.6
Formed: C-O in CC(C)(O)C1C(=O)NC1c1ccc(F)cc1 97.3, C-H in methane (C) 104.7
ΔH = 205.8 - 202.0 = 3.8 kcal/mol

CN(C)c1ccnc(CCl)n1 + chloromethane (CCl) -> methane (C) + CN(C)c1nc(CCl)ncc1Cl
Broken: H-C in CN(C)c1ccnc(CCl)n1 112.7, C-Cl in chloromethane (CCl) 83.6
Formed: H-C in methane (C) 104.7, C-Cl in CN(C)c1nc(CCl)ncc1Cl 90.7
ΔH = 196.3 - 195.4 = 0.9 kcal/mol

Cc1cccc(NC(=O)CS(C)(=O)=O)c1 + hydrogen bromide (Br) -> bromomethane (CBr) + CS(=O)(=O)CC(=O)Nc1ccccc1
Broken: C-C in Cc1cccc(NC(=O)CS(C)(=O)=O)c1 103.4, Br-H in hydrogen bromide (Br) 87.2
Formed: C-Br in bromomethane (CBr) 70.2, C-H in CS(=O)(=O)CC(=O)Nc1ccccc1 112.7
ΔH = 190.6 - 182.9 = 7.7 kcal/mol